Computed enthalpies of isomers (isolated molecules, 298.15 K, machine-learned potential, ±0.013 eV)

C12H11F3O

isomer: ΔH relative to the lowest isomer listed (eV)
- FC(F)(F)c1ccc(C/C=C/[C@@H]2CO2)cc1: 0.000
- FC(F)(F)c1ccc(C/C=C\[C@@H]2CO2)cc1: 0.046

C16H21NO5

- Cc1cc(CO)cc(C(=O)[C@@]2(O)CCCC[C@@H]2C=O)c1NO: 0.000
- Cc1cc(CO)cc(C(=O)[C@@]2(O)CCCC[C@H]2C=O)c1NO: 0.160

C10H17N5O3S2

- O=S(=O)(N[C@@H]1CCN[C@@H]2OCCC[C@H]2C1)c1nnns1: 0.000
- O=S(=O)(N[C@@H]1CCN[C@H]2OCCC[C@@H]2C1)c1nnns1: 0.026
- O=S(=O)(N[C@@H]1CCN[C@@H]2OCCC[C@@H]2C1)c1nnns1: 0.071
- O=S(=O)(N[C@@H]1CCN[C@H]2OCCC[C@H]2C1)c1nnns1: 0.079

C19H29ClN3P

- CP(C)[C@@]12CCCC[C@]1(/N=C/c1cnccc1Cl)CCCNCC2: 0.000
- CP(C)[C@@]12CCCC[C@@]1(/N=C/c1cnccc1Cl)CCCNCC2: 0.133
- CP(C)[C@@]12CCCC[C@]1(/N=C\c1cnccc1Cl)CCCNCC2: 0.394
- CP(C)[C@@]12CCCC[C@@]1(/N=C\c1cnccc1Cl)CCCNCC2: 0.460